Bonds broken and formed (calculated, isolated molecules, 298.15 K, bond dissociation enthalpies in kcal/mol, ±0.4 kcal/mol):

CCCC1CO1 + water, O -> 1-propanol, CCCO + ethylene oxide, C1CO1
Broken: C-C in CCCC1CO1 96.1, O-H in water, O 118.6
Formed: C-O in 1-propanol, CCCO 94.0, C-H in ethylene oxide, C1CO1 103.9
ΔH = 214.7 - 197.9 = 16.8 kcal/mol